Electron affinities of radicals (calculated, gas phase, 298.15 K, machine-learned potential, ±0.019 eV)

radical           anion              electron affinity (eV)
CC([O])(O)C1CCC1  CC([O-])(O)C1CCC1  2.519
[C]#CCCPC#C       [C-]#CCCPC#C       3.121
[C]#CPCCC#C       [C-]#CPCCC#C       3.270